A distorted molecule: calculated positions (Å), displacements from the relaxed shape (Å), forces (eV/Å, ±0.009) and work on the way back, half of force times distance (eV); atoms in the order of the SMILES, hydrogens last

C#CC[C@@H]1C=C(CC(=O)O)C1:

atom,x (Å),y (Å),z (Å),dx (Å),dy (Å),dz (Å),Fx (eV/Å),Fy (eV/Å),Fz (eV/Å),work (eV)
C1,-1.785,-3.643,-1.311,0.152,0.002,-0.015,-5.562,-5.961,-6.952,0.377
C2,-1.229,-3.020,-0.598,0.024,0.005,-0.079,9.045,7.705,9.810,0.260
C3,-0.381,-2.245,0.340,0.071,-0.009,-0.074,-7.381,-2.806,4.638,0.421
C4,-1.117,-0.964,0.508,-0.077,-0.117,-0.126,-0.416,5.508,3.137,0.504
C5,-0.985,0.089,-0.588,-0.007,-0.006,-0.038,5.144,2.126,10.762,0.229
C6,-0.140,0.988,0.092,0.017,0.027,0.032,-5.645,-3.947,-4.691,0.176
C7,0.483,2.128,-0.237,0.020,-0.120,0.105,-5.284,9.645,-4.736,0.880
C8,1.782,2.233,-0.462,-0.187,0.013,-0.176,12.242,-7.175,5.635,1.687
O9,2.608,1.227,-0.043,-0.045,-0.060,-0.084,-3.579,2.624,-3.026,-0.129
O10,2.378,3.351,-0.420,-0.110,-0.058,0.236,4.031,5.673,-1.825,0.602
C11,-0.123,0.372,1.293,-0.036,0.205,-0.055,1.733,-7.878,1.433,0.878
H12,-2.354,-4.126,-1.944,0.175,0.075,0.034,-2.298,-2.164,-2.673,0.328
H13,0.546,-2.102,0.112,-0.017,0.033,0.089,5.489,0.720,-1.841,0.117
H14,-0.385,-2.825,1.482,-0.003,-0.062,0.115,0.043,1.413,-3.235,0.230
H15,-2.153,-0.806,1.122,-0.129,0.120,0.026,2.300,-1.391,-1.654,0.253
H16,-1.263,-0.029,-1.438,0.170,-0.087,0.093,-3.269,-0.818,-10.397,0.726
H17,0.138,3.129,0.262,0.002,0.064,-0.046,0.577,-1.837,0.034,0.059
H18,0.204,2.725,-1.362,0.034,0.199,-0.007,-0.376,-2.037,2.032,0.216
H19,3.495,3.444,-0.485,0.048,0.127,0.112,-4.962,-1.662,0.293,0.208
H20,0.811,-0.132,1.561,-0.086,0.099,-0.028,0.696,-0.016,-0.737,0.020
H21,-0.421,0.429,2.231,0.090,-0.225,0.004,-2.527,2.280,3.993,0.362

Sum of the work: 8.404 eV. Energy above the relaxed shape: 8.912 eV